Bond strengths (calculated, isolated molecules, 298.15 K, ±0.02 eV)

Cc1cccnc1C#N:

| bond | radicals formed | bond dissociation enthalpy (eV) |
| --- | --- | --- |
| C-C | Cc1[c]nccc1 + [C]#N | 5.495 |
| C-H | Cc1c[c]cnc1C#N + hydrogen atom ([H]) | 4.924 |
| C-H | Cc1[c]ccnc1C#N + hydrogen atom ([H]) | 4.890 |
| C-H | Cc1cc[c]nc1C#N + hydrogen atom ([H]) | 4.706 |
| C-C | methyl radical ([CH3]) + N#Cc1[c]cccn1 | 4.620 |
| C-H | [CH2]c1cccnc1C#N + hydrogen atom ([H]) | 3.913 |

Cc1cccnc1C(=O)O:

| bond | radicals formed | bond dissociation enthalpy (eV) |
| --- | --- | --- |
| C-H | Cc1c[c]cnc1C(=O)O + hydrogen atom ([H]) | 4.937 |
| C-H | Cc1[c]ccnc1C(=O)O + hydrogen atom ([H]) | 4.886 |
| O-H | Cc1cccnc1C([O])=O + hydrogen atom ([H]) | 4.885 |
| C-O | Cc1cccnc1[C]=O + hydroxyl radical ([OH]) | 4.884 |
| C-H | Cc1cc[c]nc1C(=O)O + hydrogen atom ([H]) | 4.737 |
| C-C | methyl radical ([CH3]) + O=C(O)c1[c]cccn1 | 4.602 |
| C-C | Cc1[c]nccc1 + O=[C]O | 4.412 |
| C-H | [CH2]c1cccnc1C(=O)O + hydrogen atom ([H]) | 3.937 |

Cc1cccnc1C(N)=O:

| bond | radicals formed | bond dissociation enthalpy (eV) |
| --- | --- | --- |
| N-H | Cc1cccnc1C([NH])=O + hydrogen atom ([H]) | 5.012 |
| C-H | Cc1c[c]cnc1C(N)=O + hydrogen atom ([H]) | 4.919 |
| C-H | Cc1[c]ccnc1C(N)=O + hydrogen atom ([H]) | 4.869 |
| C-H | Cc1cc[c]nc1C(N)=O + hydrogen atom ([H]) | 4.688 |
| C-C | methyl radical ([CH3]) + NC(=O)c1[c]cccn1 | 4.547 |
| C-N | Cc1cccnc1[C]=O + amino radical ([NH2]) | 4.498 |
| C-C | Cc1[c]nccc1 + N[C]=O | 4.253 |
| C-H | [CH2]c1cccnc1C(N)=O + hydrogen atom ([H]) | 3.932 |

Cc1cccnc1CO:

| bond | radicals formed | bond dissociation enthalpy (eV) |
| --- | --- | --- |
| C-H | Cc1c[c]cnc1CO + hydrogen atom ([H]) | 4.935 |
| C-H | Cc1[c]ccnc1CO + hydrogen atom ([H]) | 4.867 |
| C-H | Cc1cc[c]nc1CO + hydrogen atom ([H]) | 4.714 |
| O-H | Cc1cccnc1C[O] + hydrogen atom ([H]) | 4.707 |
| C-C | methyl radical ([CH3]) + OCc1[c]cccn1 | 4.535 |
| C-C | Cc1[c]nccc1 + [CH2]O | 4.245 |
| C-H | [CH2]c1cccnc1CO + hydrogen atom ([H]) | 3.916 |
| C-O | [CH2]c1ncccc1C + hydroxyl radical ([OH]) | 3.693 |
| C-H | Cc1cccnc1[CH]O + hydrogen atom ([H]) | 3.452 |

Cc1cccnc1O:

| bond | radicals formed | bond dissociation enthalpy (eV) |
| --- | --- | --- |
| C-O | Cc1[c]nccc1 + hydroxyl radical ([OH]) | 4.995 |
| C-H | Cc1c[c]cnc1O + hydrogen atom ([H]) | 4.963 |
| C-H | Cc1[c]ccnc1O + hydrogen atom ([H]) | 4.880 |
| C-H | Cc1cc[c]nc1O + hydrogen atom ([H]) | 4.724 |
| C-C | methyl radical ([CH3]) + Oc1[c]cccn1 | 4.604 |
| O-H | Cc1cccnc1[O] + hydrogen atom ([H]) | 4.124 |
| C-H | [CH2]c1cccnc1O + hydrogen atom ([H]) | 3.891 |

Cc1ncccc1C1CC1:

| bond | radicals formed | bond dissociation enthalpy (eV) |
| --- | --- | --- |
| C-H | Cc1nc[c]cc1C1CC1 + hydrogen atom ([H]) | 4.906 |
| C-C | Cc1[c]cccn1 + [CH]1CC1 | 4.860 |
| C-H | Cc1ncc[c]c1C1CC1 + hydrogen atom ([H]) | 4.839 |
| C-H | Cc1ncccc1C1[CH]C1 + hydrogen atom ([H]) | 4.718 |
| C-H | Cc1n[c]ccc1C1CC1 + hydrogen atom ([H]) | 4.654 |
| C-C | methyl radical ([CH3]) + [c]1ncccc1C1CC1 | 4.246 |
| C-H | Cc1ncccc1[C]1CC1 + hydrogen atom ([H]) | 4.207 |
| C-H | [CH2]c1ncccc1C1CC1 + hydrogen atom ([H]) | 3.940 |